## Conformers (computed, gas phase, atoms numbered as in the SMILES, hydrogens last, from a machine-learned potential, ±0.1 kcal/mol)

### CO/C(CCC(C)=O)=N\CO

conformer: shape, energy above the lowest (kcal/mol)
- 1: C1-O2-C3-C4 5°; O2-C3-C4-C5 -179°; C3-C4-C5-C6 67°; C4-C5-C6-C7 -150°; C3-N9-C10-O11 -177°, 0.00
- 2: C1-O2-C3-C4 -20°; O2-C3-C4-C5 147°; C3-C4-C5-C6 -64°; C4-C5-C6-C7 164°; C3-N9-C10-O11 -169°, 0.52
- 3: C1-O2-C3-C4 23°; O2-C3-C4-C5 -152°; C3-C4-C5-C6 66°; C4-C5-C6-C7 -167°; C3-N9-C10-O11 -62°, 0.94
- 4: C1-O2-C3-C4 2°; O2-C3-C4-C5 180°; C3-C4-C5-C6 -179°; C4-C5-C6-C7 -176°; C3-N9-C10-O11 -60°, 1.69

### CO/C(CCC(C)=O)=N\C[Si](C)(C)C

- 1: C1-O2-C3-C4 13°; O2-C3-C4-C5 -177°; C3-C4-C5-C6 64°; C4-C5-C6-C7 -150°; C3-N9-C10-Si11 92°, 0.00
- 2: C1-O2-C3-C4 -11°; O2-C3-C4-C5 180°; C3-C4-C5-C6 -67°; C4-C5-C6-C7 144°; C3-N9-C10-Si11 97°, 1.40
- 3: C1-O2-C3-C4 -3°; O2-C3-C4-C5 180°; C3-C4-C5-C6 180°; C4-C5-C6-C7 180°; C3-N9-C10-Si11 -95°, 2.73
- 4: C1-O2-C3-C4 5°; O2-C3-C4-C5 -177°; C3-C4-C5-C6 -64°; C4-C5-C6-C7 -34°; C3-N9-C10-Si11 -96°, 4.04

### CO/C(CCC(C)=O)=N/Cc1ccc(C#N)cc1

- 1: C1-O2-C3-C4 178°; O2-C3-C4-C5 -78°; C3-C4-C5-C6 -162°; C4-C5-C6-C7 -180°; C3-N9-C10-C11 -72°, 0.00
- 2: C1-O2-C3-C4 180°; O2-C3-C4-C5 33°; C3-C4-C5-C6 61°; C4-C5-C6-C7 -167°; C3-N9-C10-C11 -176°, 0.99
- 3: C1-O2-C3-C4 -179°; O2-C3-C4-C5 -3°; C3-C4-C5-C6 179°; C4-C5-C6-C7 179°; C3-N9-C10-C11 177°, 2.03

### CO/C(CCC(C)=O)=N\Cc1ccc(C#N)cc1

- 1: C1-O2-C3-C4 -11°; O2-C3-C4-C5 179°; C3-C4-C5-C6 -64°; C4-C5-C6-C7 150°; C3-N9-C10-C11 -141°, 0.00
- 2: C1-O2-C3-C4 9°; O2-C3-C4-C5 -178°; C3-C4-C5-C6 65°; C4-C5-C6-C7 -151°; C3-N9-C10-C11 77°, 0.20
- 3: C1-O2-C3-C4 7°; O2-C3-C4-C5 -177°; C3-C4-C5-C6 66°; C4-C5-C6-C7 -148°; C3-N9-C10-C11 -81°, 1.39
- 4: C1-O2-C3-C4 1°; O2-C3-C4-C5 180°; C3-C4-C5-C6 -179°; C4-C5-C6-C7 179°; C3-N9-C10-C11 180°, 1.97